Electron affinities of radicals (computed, isolated molecules, 298.15 K, from a machine-learned potential, ±1.9 kJ/mol)

radical,anion,electron affinity (kJ/mol)
N#C[CH]n1cccc1,N#C[CH-]n1cccc1,163
[NH]C(=O)n1cccc1,[NH-]C(=O)n1cccc1,324
[O]C(=O)n1cccc1,O=C([O-])n1cccc1,402